**Reaction enthalpies from bond strengths (calculated, gas phase, 298.15 K, bond dissociation enthalpies in kJ/mol, ±1.8 kJ/mol)**

CC(=N)CO + C (methane) → CC(=N)C(C)O + [H][H] (hydrogen); broken C-H in CC(=N)CO 338, C-H in C (methane) 438; formed C-C in CC(=N)C(C)O 302, H-H in [H][H] (hydrogen) 435; ΔH 776 - 737 = 39 kJ/mol

CC(=N)N(C)C + OO (hydrogen peroxide) → O (water) + CC(=NO)N(C)C; broken H-N in CC(=N)N(C)C 399, O-O in OO (hydrogen peroxide) 210; formed H-O in O (water) 496, N-O in CC(=NO)N(C)C 258; ΔH 609 - 754 = -145 kJ/mol

CC(=N)O + Cl (hydrogen chloride) → N=C(O)CCl + [H][H] (hydrogen); broken C-H in CC(=N)O 401, Cl-H in Cl (hydrogen chloride) 431; formed C-Cl in N=C(O)CCl 319, H-H in [H][H] (hydrogen) 435; ΔH 832 - 754 = 78 kJ/mol